## Calculated tautomeric equilibria (isolated molecules, 298.15 K, ±1.9 kJ/mol)

| tautomer A | tautomer B | ΔH (A to B) (kJ/mol) | ΔG (A to B) (kJ/mol) |
| --- | --- | --- | --- |
| CC(=O)Oc1cocc1C | C=C(O)Oc1cocc1C | 116.7 | 117.6 |